Bond lengths and angles (calculated, gas phase, atoms numbered as in the SMILES, hydrogens last)

C[C@H](CC#N)[C@]1(C=O)CO[C@@H]2c3[nH]cnc3C[C@@H]2C1:

bond	length (Å)
C1-C2	1.525
C2-C3	1.538
C3-C4	1.463
C4#N5	1.156
C2-C6	1.546
C6-C7	1.516
C7=O8	1.206
C6-C9	1.548
C9-O10	1.411
O10-C11	1.428
C11-C12	1.476
C12:N13	1.370
N13:C14	1.369
C14:N15	1.316
N15:C16	1.373
C16-C17	1.492
C17-C18	1.558
C18-C19	1.526
C19-C6	1.531
C18-C11	1.571
C16:C12	1.355
C1-H20	1.089
C1-H21	1.090
C1-H22	1.090
C2-H23	1.096
C3-H24	1.089
C3-H25	1.090
C7-H26	1.109
C9-H27	1.090
C9-H28	1.098
C11-H29	1.097
N13-H30	1.003
C14-H31	1.076
C17-H32	1.091
C17-H33	1.090
C18-H34	1.090
C19-H35	1.092
C19-H36	1.089

angle	value (degrees)
C1-C2-C3	110.4
C1-C2-C6	112.3
C3-C2-C6	111.8
C2-C3-C4	110.8
C3-C4-N5	178.2
C2-C6-C7	106.8
C2-C6-C9	110.4
C2-C6-C19	113.1
C7-C6-C9	106.2
C7-C6-C19	111.0
C9-C6-C19	109.0
C6-C7-O8	125.4
C6-C9-O10	110.0
C9-O10-C11	109.6

C[C@H](CC#N)[C@]12CC[C@@H](OC(F)(F)F)[C@]1(/C=N/O)[C@@](F)(C(N)=O)O2:

bond	length (Å)
C1-C2	1.530
C2-C3	1.546
C3-C4	1.464
C4#N5	1.156
C2-C6	1.560
C6-C7	1.528
C7-C8	1.582
C8-C9	1.570
C9-O10	1.426
O10-C11	1.336
C11-F12	1.317
C11-F13	1.342
C11-F14	1.342
C9-C15	1.514
C15-C16	1.517
C16=N17	1.272
N17-O18	1.398
C15-C19	1.552
C19-F20	1.386
C19-C21	1.536
C21-N22	1.348
C21=O23	1.210
C19-O24	1.405
C15-C6	1.542
O24-C6	1.503
C1-H25	1.088
C1-H26	1.090
C1-H27	1.086
C2-H28	1.086
C3-H29	1.086
C3-H30	1.090
C7-H31	1.085
C7-H32	1.086
C8-H33	1.085
C8-H34	1.087
C9-H35	1.087
C16-H36	1.086
O18-H37	0.960
N22-H38	1.002
N22-H39	1.003

angle	value (degrees)
C1-C2-C3	108.1
C1-C2-C6	119.4
C3-C2-C6	107.4
C2-C3-C4	113.0
C3-C4-N5	178.4
C2-C6-C7	111.1
C2-C6-C15	122.5
C2-C6-O24	103.7
C7-C6-C15	100.2
C7-C6-O24	132.8
C15-C6-O24	86.3
C6-C7-C8	97.4
C7-C8-C9	108.6
C8-C9-O10	108.4

C[C@H](CC#N)[C@]12CC[C@@H](OC(F)(F)F)[C@@]1(/C=N/O)[C@](F)(C(N)=O)O2:

bond	length (Å)
C1-C2	1.526
C2-C3	1.540
C3-C4	1.462
C4#N5	1.156
C2-C6	1.521
C6-C7	1.524
C7-C8	1.529
C8-C9	1.523
C9-O10	1.430
O10-C11	1.338
C11-F12	1.342
C11-F13	1.318
C11-F14	1.337
C9-C15	1.531
C15-C16	1.493
C16=N17	1.274
N17-O18	1.394
C15-C19	1.548
C19-F20	1.358
C19-C21	1.534
C21-N22	1.344
C21=O23	1.214
C19-O24	1.407
C15-C6	1.572
O24-C6	1.459
C1-H25	1.088
C1-H26	1.089
C1-H27	1.090
C2-H28	1.093
C3-H29	1.090
C3-H30	1.090
C7-H31	1.090
C7-H32	1.089
C8-H33	1.087
C8-H34	1.086
C9-H35	1.091
C16-H36	1.086
O18-H37	0.960
N22-H38	1.004
N22-H39	1.007

angle	value (degrees)
C1-C2-C3	109.2
C1-C2-C6	112.4
C3-C2-C6	111.3
C2-C3-C4	113.5
C3-C4-N5	177.4
C2-C6-C7	117.6
C2-C6-C15	118.7
C2-C6-O24	110.7
C7-C6-C15	106.9
C7-C6-O24	109.3
C15-C6-O24	90.1
C6-C7-C8	104.5
C7-C8-C9	102.2
C8-C9-O10	114.5

C[C@H](CC#N)[C@]12CC[C@@H](OC(F)(F)F)[C@@]1(/C=N\O)[C@@](F)(C(N)=O)O2:

bond	length (Å)
C1-C2	1.528
C2-C3	1.536
C3-C4	1.462
C4#N5	1.156
C2-C6	1.520
C6-C7	1.523
C7-C8	1.527
C8-C9	1.522
C9-O10	1.436
O10-C11	1.338
C11-F12	1.339
C11-F13	1.337
C11-F14	1.320
C9-C15	1.537
C15-C16	1.493
C16=N17	1.276
N17-O18	1.404
C15-C19	1.548
C19-F20	1.397
C19-C21	1.539
C21-N22	1.350
C21=O23	1.210
C19-O24	1.380
C15-C6	1.574
O24-C6	1.469
C1-H25	1.091
C1-H26	1.089
C1-H27	1.088
C2-H28	1.090
C3-H29	1.088
C3-H30	1.090
C7-H31	1.088
C7-H32	1.092
C8-H33	1.087
C8-H34	1.087
C9-H35	1.088
C16-H36	1.081
O18-H37	0.961
N22-H38	1.001
N22-H39	1.004

angle	value (degrees)
C1-C2-C3	109.6
C1-C2-C6	110.1
C3-C2-C6	112.6
C2-C3-C4	110.8
C3-C4-N5	178.5
C2-C6-C7	114.5
C2-C6-C15	123.3
C2-C6-O24	111.4
C7-C6-C15	106.1
C7-C6-O24	109.6
C15-C6-O24	88.8
C6-C7-C8	105.4
C7-C8-C9	102.5
C8-C9-O10	115.2

C[C@H](CC#N)c1[nH]c2c(c1F)[C@H](Cl)CCC2:

bond	length (Å)
C1-C2	1.527
C2-C3	1.543
C3-C4	1.463
C4#N5	1.157
C2-C6	1.492
C6:N7	1.386
N7:C8	1.363
C8:C9	1.376
C9:C10	1.416
C10-F11	1.339
C9-C12	1.479
C12-Cl13	1.823
C12-C14	1.524
C14-C15	1.527
C15-C16	1.530
C10:C6	1.368
C16-C8	1.489
C1-H17	1.088
C1-H18	1.090
C1-H19	1.090
C2-H20	1.091
C3-H21	1.090
C3-H22	1.089
N7-H23	1.005
C12-H24	1.086
C14-H25	1.088
C14-H26	1.094
C15-H27	1.091
C15-H28	1.089
C16-H29	1.091
C16-H30	1.094

angle	value (degrees)
C1-C2-C3	111.1
C1-C2-C6	112.6
C3-C2-C6	112.1
C2-C3-C4	111.1
C3-C4-N5	175.6
C2-C6-N7	124.7
C2-C6-C10	129.8
N7-C6-C10	105.5
C6-N7-C8	110.3
N7-C8-C9	108.5
N7-C8-C16	125.8
C9-C8-C16	125.7
C8-C9-C10	105.7
C8-C9-C12	123.0

C[C@H](CC#N)n1cnnc1:

bond	length (Å)
C1-C2	1.519
C2-C3	1.537
C3-C4	1.462
C4#N5	1.156
C2-N6	1.454
N6:C7	1.364
C7:N8	1.304
N8:N9	1.382
N9:C10	1.306
C10:N6	1.366
C1-H11	1.089
C1-H12	1.087
C1-H13	1.089
C2-H14	1.090
C3-H15	1.089
C3-H16	1.090
C7-H17	1.076
C10-H18	1.075

angle	value (degrees)
C1-C2-C3	112.6
C1-C2-N6	111.4
C3-C2-N6	111.0
C2-C3-C4	112.1
C3-C4-N5	177.3
C2-N6-C7	126.7
C2-N6-C10	129.5
C7-N6-C10	103.8
N6-C7-N8	111.3
C7-N8-N9	106.9
N8-N9-C10	107.2
N9-C10-N6	110.8